Calculated electron affinities of radicals (gas phase, 298.15 K, machine-learned potential, ±0.02 eV)

radical: anion; electron affinity (eV)
[O]CC(F)CB(O)O: [O-]CC(F)CB(O)O; 2.308
[O]B(O)CC(F)CO: [O-]B(O)CC(F)CO; 3.949
[O]CC(F)CC(F)(F)F: [O-]CC(F)CC(F)(F)F; 2.504
[O]CC(F)CO: [O-]CC(F)CO; 2.644
[O]CC(O)CC(F)F: [O-]CC(O)CC(F)F; 2.769
[O]C(CO)CC(F)F: [O-]C(CO)CC(F)F; 2.983
OCC([S])CS: OCC([S-])CS; 2.819
OCC(S)C[S]: OCC(S)C[S-]; 2.721